# Geometry, computed (isolated molecules, Å, at the energy minimum)

## C[C@H](CCO)[Si@@](C)(CC#N)c1nnn(C#N)n1, C9H14N6OSi

Rotational constants (GHz): 0.585, 0.310, 0.239

31
C9H14N6OSi
H -1.5433 1.3514 2.3367
Si -0.7407 0.2535 0.2953
N 0.9966 -4.7862 3.5691
H 1.3331 -0.9164 -1.6801
N -0.0819 -2.0518 1.7895
C -3.3696 -0.0671 -0.4704
H 2.5107 2.7260 -1.1919
H -0.2759 -1.5077 -2.0691
C -1.1826 1.6977 1.3670
C 0.3833 -0.6413 -2.1394
C 1.0059 -3.8023 2.9617
H 2.5609 0.9766 -1.4095
N 1.0219 -2.6508 2.2517
H -2.1168 -1.7325 -0.3930
H -1.9932 2.2572 0.8958
H 0.5677 -0.4567 -3.1989
N 2.1602 -2.0068 1.9450
O 1.7473 1.6321 0.3804
H -0.3340 2.3582 1.5183
H 0.7597 2.0101 -2.7707
N 1.7877 -0.9705 1.2756
C 1.9609 1.7999 -1.0174
C -0.2354 0.5970 -1.4795
H -2.6321 -1.1251 1.1723
N -4.1598 0.5942 -0.9986
H 2.2873 0.9016 0.6973
C 0.6100 1.8558 -1.6984
H 0.0725 2.7297 -1.3239
H -1.2011 0.7814 -1.9663
C -2.3100 -0.8224 0.1757
C 0.4106 -0.9850 1.1754

## CO[C@H](O[C@H]1CC[C@H]2OCCCC[C@H]2SC1)n1ccnc1N, C15H25N3O3S

Rotational constants (GHz): 0.634, 0.123, 0.119

47
C15H25N3O3S
H 0.6040 2.2276 2.2273
H -4.9728 1.2921 -0.2291
C -3.7557 2.8981 -0.9549
H 2.0915 0.0461 1.5462
C 0.3769 2.4361 1.1782
H -2.2744 4.4051 -1.3616
H -4.6258 3.5416 -0.7988
N 2.9556 -2.4387 -0.9666
C 0.1854 -3.1484 -0.9366
H 0.7993 3.4170 0.9617
H 2.8949 -0.7800 -2.3409
H 0.1277 -1.5414 1.8340
H 0.0001 0.0199 2.6295
O -1.3703 2.9105 -0.3445
H -3.7214 2.6726 -2.0213
H -1.8189 1.3497 2.5927
C -2.5251 3.7051 -0.5643
H -1.4347 3.4464 1.6300
C 3.3201 -1.7372 -2.1111
H -2.7290 4.2940 0.3354
C -1.1332 2.5869 1.0128
H 4.7471 -2.3378 -3.6594
H 0.7724 -3.3847 -1.8250
H -0.4987 -3.9624 -0.7215
H 4.0710 -5.3570 -0.1665
C -1.9870 1.4196 1.5133
C -3.9247 1.5890 -0.1813
H 0.4144 1.2877 -0.6396
C 0.0294 -0.4726 1.6566
H -3.3640 0.8026 -0.6866
S -1.5603 -0.2212 0.8454
C 3.6585 -3.6078 -0.9883
N 3.5779 -4.5087 0.0621
C 1.0292 1.4080 0.2511
H 2.0026 1.7681 -0.0802
C 4.2295 -2.5312 -2.7371
O 1.0265 -3.0301 0.2122
C 2.0334 -2.0658 0.0782
H -0.3728 -2.2282 -1.1016
C 1.2300 0.0355 0.8659
H 2.6290 -4.6882 0.3561
C -3.4882 1.6352 1.2856
O 1.5560 -0.8113 -0.2419
H 2.5485 -2.0757 1.0426
H -4.0128 0.8534 1.8358
N 4.4362 -3.7074 -2.0341
H -3.7773 2.5876 1.7403

## CO[C@H](O[C@H]1CC[C@H]2OCCCC[C@@H]2SC1)n1ccnc1N, C15H25N3O3S

Rotational constants (GHz): 0.471, 0.157, 0.138

47
C15H25N3O3S
H -1.8212 -3.9613 -0.1746
H 0.6922 -0.8122 2.3536
S 1.7561 0.4822 -0.6539
C 0.1510 1.8817 1.0981
H -0.7174 5.0011 1.2815
H -0.7446 3.8868 -0.0907
H 1.8158 -1.6115 0.5360
N 0.5959 -3.4653 -3.2398
O -2.7232 -2.1579 -0.5783
H -4.4642 -1.6864 0.3203
H 2.9775 4.2599 -0.7303
C -0.5724 0.9178 2.0333
H 0.6554 -4.4749 -0.2851
C 1.1191 -1.1291 -0.1526
H 0.9621 5.5806 -0.4373
C -0.2724 -1.1300 0.4703
C -0.1495 4.2283 0.7641
H -3.7666 -3.2315 0.8576
H 1.2744 -5.2568 -1.6142
H 0.0577 -1.9340 -4.6472
H -0.9690 -0.5755 -0.1623
H 1.6851 5.2565 1.1314
C 1.6245 1.4983 0.8545
C 1.1748 4.7892 0.2857
C -1.5833 -2.9300 -0.4484
H -1.8276 -1.2449 -2.7602
C -1.0813 -2.0152 -2.7779
O -0.0090 3.1619 1.6910
C -3.5442 -2.1993 0.5793
H -1.0178 -1.1219 2.4598
H -0.3240 1.2273 3.0504
N -0.9448 -2.9232 -1.7347
C -0.1415 -2.3821 -3.6905
C 0.0880 -3.7482 -2.0693
C 2.5624 2.6942 0.6768
C -0.2677 -0.5722 1.8916
H 2.0026 0.9029 1.6883
H 3.5355 2.2998 0.3823
H 2.6905 3.1714 1.6501
H 1.1197 -1.6889 -1.0875
H -3.0659 -1.6983 1.4201
O -0.7293 -2.4981 0.5758
H -0.3443 1.8919 0.1215
H 1.6144 3.2673 -1.1875
N 0.4700 -4.7861 -1.2289
H -1.6436 1.0875 1.9112
C 2.1000 3.7481 -0.3335

## CO[C@H](O[C@H]1CC[C@@H]2OCCCC[C@H]2SC1)n1ccnc1N, C15H25N3O3S

Rotational constants (GHz): 0.585, 0.126, 0.119

47
C15H25N3O3S
C 1.2407 0.2187 1.0267
H 5.5505 -0.4420 1.5650
C -5.4066 0.5270 0.5189
H 1.8639 0.6263 1.8306
N 3.5235 -1.0369 -3.7182
H -3.4168 -2.3030 0.7414
H 0.2411 1.0513 -0.6607
N 3.5799 -0.2365 -1.6423
H -5.5467 -1.5050 1.1805
C 4.8227 -0.7008 -3.3840
H -4.8168 2.4905 -0.1445
C -3.5245 -1.2450 0.4993
H 1.0754 -1.2948 -3.4006
C 0.4208 1.3345 0.3785
H -1.1397 2.7168 0.8745
N 1.4289 -0.7706 -2.6161
H -0.0672 -0.6151 2.5260
O -3.2610 1.6659 0.8561
C -0.9157 1.6656 1.0510
C 4.8867 -0.1956 -2.1255
C -4.3703 1.5045 -0.0151
H 1.0278 2.2396 0.3567
O 2.0965 -0.4070 0.0598
C 2.8101 -0.7264 -2.6656
H -4.5626 -0.4969 2.2116
C 0.4222 -0.9198 1.6018
S -0.8400 -1.5718 0.4878
H 1.0942 -1.7445 1.8351
H 4.8288 -1.4290 0.2735
C 3.1250 0.3943 -0.4232
H -0.8648 1.5449 2.1363
O 4.1651 0.5394 0.4808
H -2.0322 0.8848 -0.6000
C -2.1164 0.9032 0.4950
H -6.0455 1.0287 1.2460
H -6.0481 0.2377 -0.3173
C 4.6303 -0.6864 1.0449
H 5.6964 0.1652 -1.5212
H -2.2662 -0.5329 2.0766
H 3.9045 -1.0883 1.7503
C -4.7956 -0.7146 1.1680
H 1.0503 -1.0829 -1.7347
H 2.7805 1.4094 -0.6273
H -3.5978 -1.1836 -0.5906
H -4.0101 1.1769 -0.9947
C -2.2544 -0.5386 0.9822
H 5.6333 -0.8575 -4.0733

## CO[C@H](O[C@H]1CC[C@@H]2OCCCC[C@@H]2SC1)n1ccnc1N, C15H25N3O3S

Rotational constants (GHz): 0.524, 0.160, 0.137

47
C15H25N3O3S
H 1.9178 -1.0580 -2.1060
H 3.7112 1.6212 0.2102
H 4.2658 3.1578 0.9164
H -1.2644 3.1880 4.6961
H 0.2591 1.0237 -1.7713
H 0.1702 -2.6296 -2.1316
H -2.1403 0.1717 -1.8823
H 0.7941 3.6400 2.9197
O 1.6443 0.3772 1.1836
S -1.0611 -1.2374 0.7709
N 0.6987 -0.7441 3.8756
C 0.3307 0.5930 3.8791
C -0.7608 0.5423 0.7538
H 0.7805 -1.1241 2.9400
C 0.4290 2.7426 3.3797
H 0.0381 -1.2794 4.4183
H 1.4670 -1.4187 -0.4490
H -0.9814 0.8805 1.7657
H -1.6934 -2.6535 -0.8951
C 1.1417 -0.9099 -1.3546
C 3.8776 2.1693 1.1368
C -1.3612 -1.6158 -0.9807
H 4.5949 1.6235 1.7532
H -4.0321 -2.1059 -2.3644
C -1.0600 -1.7123 -4.0996
H 0.6981 2.0543 0.4366
C 0.6405 0.9670 0.3368
H -1.9887 -3.2645 -2.9481
C -2.5170 -0.7976 -1.5618
H -2.8437 -2.8326 -4.4040
H 2.8136 0.5317 2.7633
O 2.6606 2.3639 1.8427
C -0.5768 2.4858 4.2598
C -3.2076 -1.5008 -2.7456
N -0.6414 1.1364 4.5656
O -0.3861 -0.9247 -3.1336
H -1.3334 -1.0137 -4.8903
C -2.2942 -2.4125 -3.5592
H 1.9468 1.0820 -1.3224
H -1.4875 1.0210 0.0964
C -0.1000 -1.5898 -1.9107
C 0.9986 0.5947 -1.0926
N 1.0290 1.5106 3.1507
H -3.2484 -0.6230 -0.7728
H -0.3686 -2.4514 -4.5212
C 2.0912 1.1685 2.2455
H -3.6509 -0.7471 -3.3993

## O=[N+]([O-])[C@H]1CCC=C1CCO, C7H11NO3

Rotational constants (GHz): 1.413, 1.089, 0.796

22
C7H11NO3
O 0.9499 0.7265 -1.7081
H -2.5005 -0.5508 0.5885
H 1.1780 2.3545 0.8021
H -1.1933 0.9440 -1.7944
O 2.0149 -1.1569 -1.7976
C -1.6145 -0.9394 0.0868
H -2.7341 -1.3912 -1.6884
C 0.9808 1.5068 1.4612
H -1.2970 1.4993 1.5381
N 1.3335 -0.3294 -1.2188
H -1.5135 -1.9955 0.3531
H 1.1363 1.8470 2.4842
O -2.0394 0.4887 -1.8485
C 0.9905 -0.6021 0.2349
H 2.8056 0.5609 0.6344
C 1.8660 0.2990 1.1164
H 1.1930 -1.6633 0.3464
C -1.8336 -0.8399 -1.4239
C -0.4029 0.9780 1.2248
H -1.0011 -1.3011 -1.9656
H 2.0986 -0.2581 2.0222
C -0.4171 -0.1771 0.5524